**Computed bond dissociation enthalpy by substituent (gas phase, 298.15 K, ±0.5 kcal/mol)**

| substituent | molecule | product | bond dissociation enthalpy (kcal/mol) |
| --- | --- | --- | --- |
| tert-butyl | CC(C)(C)c1cccnc1CN | CC(C)(C)c1cc[c]nc1CN + [H] | 107.1 |
| ethyl | CCc1cccnc1CN | CCc1cc[c]nc1CN + [H] | 107.3 |
| aminomethyl | NCc1cccnc1CN | NCc1cc[c]nc1CN + [H] | 107.5 |
| methyl | Cc1cccnc1CN | Cc1cc[c]nc1CN + [H] | 107.5 |
| mercapto | NCc1ncccc1S | NCc1n[c]ccc1S + [H] | 107.9 |

| substituent | molecule | product | bond dissociation enthalpy (kcal/mol) |
| --- | --- | --- | --- |
| tert-butyl | CN(C)CNS(=O)(=O)CC(C)(C)C | CN(C)C[N]S(=O)(=O)CC(C)(C)C + [H] | 101.1 |
| benzyl | CN(C)CNS(=O)(=O)CCc1ccccc1 | CN(C)C[N]S(=O)(=O)CCc1ccccc1 + [H] | 102.0 |
| bromo | CN(C)CNS(=O)(=O)CBr | CN(C)C[N]S(=O)(=O)CBr + [H] | 102.3 |
| carboxy | CN(C)CNS(=O)(=O)CC(=O)O | CN(C)C[N]S(=O)(=O)CC(=O)O + [H] | 103.7 |
| cyano | CN(C)CNS(=O)(=O)CC#N | CN(C)C[N]S(=O)(=O)CC#N + [H] | 104.4 |